Vibrations (computed, gas phase, harmonic)

**O=S(=O)(c1ccccc1Cl)c1c(Cl)cnc2ccccc12, C15H9Cl2NO2S**

Frequencies (harmonic, cm-1): 25, 39, 49, 70, 111, 138, 159, 177, 204, 208, 247, 258, 268, 296, 325, 332, 377, 415, 425, 444, 468, 490, 509, 521, 537, 544, 590, 601, 638, 662, 681, 701, 728, 764, 773, 779, 798, 829, 888, 889, 892, 942, 982, 991, 1006, 1010, 1012, 1050, 1055, 1063, 1122, 1137, 1155, 1159, 1180, 1194, 1197, 1244, 1280, 1288, 1314, 1322, 1367, 1376, 1388, 1441, 1470, 1487, 1493, 1530, 1594, 1605, 1616, 1628, 1658, 3178, 3190, 3194, 3203, 3206, 3214, 3215, 3219, 3274
Zero-point energy: 545 kJ/mol
Entropy at 298.15 K (vibrations below 60 cm^-1 counted as 60): 553.2 J/(mol K)
Rotational constants (GHz): 0.442, 0.212, 0.188

**O=C/C=C/c1cccc([N+](=O)[O-])c1, C9H7NO3**

Frequencies (harmonic, cm-1): 28, 49, 87, 110, 154, 177, 212, 293, 325, 341, 410, 432, 530, 531, 593, 623, 683, 697, 746, 820, 836, 847, 932, 938, 950, 997, 1008, 1017, 1020, 1107, 1122, 1143, 1189, 1228, 1272, 1321, 1338, 1349, 1387, 1416, 1468, 1523, 1595, 1626, 1666, 1683, 1746, 2930, 3142, 3192, 3200, 3213, 3221, 3240
Zero-point energy: 381 kJ/mol
Entropy at 298.15 K (vibrations below 60 cm^-1 counted as 60): 445.3 J/(mol K)
Rotational constants (GHz): 2.192, 0.332, 0.288

**O=C(O)CNC(=O)CCl, C4H6ClNO3**

Frequencies (harmonic, cm-1): 37, 48, 74, 87, 173, 215, 270, 393, 468, 498, 526, 626, 630, 642, 652, 799, 890, 941, 1006, 1023, 1160, 1195, 1204, 1250, 1259, 1290, 1330, 1446, 1462, 1496, 1570, 1737, 1824, 3059, 3093, 3110, 3173, 3604, 3773
Zero-point energy: 287 kJ/mol
Entropy at 298.15 K (vibrations below 60 cm^-1 counted as 60): 416.0 J/(mol K)
Rotational constants (GHz): 2.331, 0.704, 0.544

**COC(=O)CC(=O)/N=C/C#N, C6H6N2O3**

Frequencies (harmonic, cm-1): 27, 62, 72, 112, 129, 150, 167, 172, 253, 304, 356, 390, 425, 543, 599, 614, 671, 775, 887, 921, 950, 973, 1017, 1037, 1157, 1186, 1216, 1240, 1276, 1373, 1390, 1451, 1482, 1498, 1508, 1684, 1784, 1794, 2285, 3072, 3084, 3133, 3144, 3158, 3191
Zero-point energy: 315 kJ/mol
Entropy at 298.15 K (vibrations below 60 cm^-1 counted as 60): 450.0 J/(mol K)
Rotational constants (GHz): 1.690, 0.642, 0.506

**CC(=O)N[C@H]1CC[C@H](C2CC2)CC1, C11H19NO**

Frequencies (harmonic, cm-1): 36, 47, 50, 72, 88, 134, 160, 232, 236, 253, 339, 351, 391, 411, 426, 460, 472, 489, 559, 631, 661, 776, 801, 813, 830, 872, 899, 912, 934, 950, 978, 999, 1004, 1020, 1044, 1050, 1059, 1073, 1077, 1109, 1127, 1138, 1159, 1186, 1202, 1206, 1224, 1247, 1256, 1281, 1288, 1314, 1329, 1337, 1353, 1380, 1388, 1390, 1403, 1416, 1438, 1473, 1480, 1486, 1491, 1494, 1496, 1506, 1519, 1548, 1742, 2980, 3000, 3012, 3017, 3021, 3055, 3057, 3074, 3075, 3078, 3094, 3138, 3139, 3141, 3144, 3147, 3224, 3237, 3648
Zero-point energy: 755 kJ/mol
Entropy at 298.15 K (vibrations below 60 cm^-1 counted as 60): 488.5 J/(mol K)
Rotational constants (GHz): 2.574, 0.315, 0.298

**CCOC(=O)CCN, C5H11NO2**

Frequencies (harmonic, cm-1): 35, 80, 121, 146, 176, 261, 267, 315, 352, 399, 487, 591, 683, 816, 869, 875, 902, 918, 982, 1071, 1079, 1127, 1148, 1180, 1189, 1239, 1256, 1305, 1356, 1390, 1414, 1435, 1441, 1457, 1496, 1508, 1510, 1529, 1658, 1784, 3006, 3053, 3058, 3069, 3088, 3109, 3112, 3134, 3143, 3509, 3595
Zero-point energy: 435 kJ/mol
Entropy at 298.15 K (vibrations below 60 cm^-1 counted as 60): 397.6 J/(mol K)
Rotational constants (GHz): 6.077, 0.915, 0.852